Electron affinities of radicals (calculated, isolated molecules, 298.15 K, from a machine-learned potential, ±1.9 kJ/mol)

{"radical": "[O]NC1CCCSC1", "anion": "[O-]NC1CCCSC1", "electron_affinity_kj_per_mol": 68}
{"radical": "O[N]C1CCCSC1", "anion": "O[N-]C1CCCSC1", "electron_affinity_kj_per_mol": 63}
{"radical": "[C]#CCC(N)CBr", "anion": "[C-]#CCC(N)CBr", "electron_affinity_kj_per_mol": 319}
{"radical": "[O]C(=O)CCN=C=S", "anion": "O=C([O-])CCN=C=S", "electron_affinity_kj_per_mol": 388}